## Conformers, computed (gas phase, atoms numbered as in the SMILES, hydrogens last, ±0.1 kcal/mol)

### COCC=C=Cc1ccc([N+](=O)[O-])cc1

conformer  shape                                                                     ΔE (kcal/mol)
1          C1-O2-C3-C4 -72°; O2-C3-C4-C5 123°; C5-C6-C7-C8 -5°; C9-C10-N11-O12 1°    0.00
2          C1-O2-C3-C4 72°; O2-C3-C4-C5 -120°; C5-C6-C7-C8 2°; C9-C10-N11-O12 0°     0.16
3          C1-O2-C3-C4 178°; O2-C3-C4-C5 119°; C5-C6-C7-C8 -179°; C9-C10-N11-O12 0°  0.31
4          C1-O2-C3-C4 177°; O2-C3-C4-C5 125°; C5-C6-C7-C8 -179°; C9-C10-N11-O12 0°  0.61

### CC[C@@H]1[C@@H](C[C@@H]2NC[C@H](C[C@@H](F)c3cnccn3)N2)CCC[C@H]1F

conformer  shape                                                                                                                                                            ΔE (kcal/mol)
1          C1-C2-C3-C4 57°; C3-C4-C5-C6 174°; C4-C5-C6-N7 171°; C8-C9-C10-C11 -67°; C9-C10-C11-F12 73°; C2 on C3 equatorial; C5 on C4 equatorial; F24 on C23 equatorial     0.00
2          C1-C2-C3-C4 55°; C3-C4-C5-C6 -175°; C4-C5-C6-N7 -84°; C8-C9-C10-C11 -167°; C9-C10-C11-F12 180°; C2 on C3 equatorial; C5 on C4 equatorial; F24 on C23 equatorial  0.61
3          C1-C2-C3-C4 -151°; C3-C4-C5-C6 40°; C4-C5-C6-N7 179°; C8-C9-C10-C11 -178°; C9-C10-C11-F12 172°; C2 on C3 equatorial; C5 on C4 equatorial; F24 on C23 equatorial  1.35
4          C1-C2-C3-C4 52°; C3-C4-C5-C6 -167°; C4-C5-C6-N7 -80°; C8-C9-C10-C11 170°; C9-C10-C11-F12 -63°; C2 on C3 equatorial; C5 on C4 equatorial; F24 on C23 equatorial   3.77
5          C1-C2-C3-C4 176°; C3-C4-C5-C6 -174°; C4-C5-C6-N7 -78°; C8-C9-C10-C11 -168°; C9-C10-C11-F12 178°                                                                  4.80

### CC[C@@H]1[C@@H](C[C@H]2NC[C@H](C[C@@H](F)c3cnccn3)N2)CCC[C@H]1F

conformer  shape                                                                                                                                             ΔE (kcal/mol)
1          C1-C2-C3-C4 -72°; C3-C4-C5-C6 -164°; C4-C5-C6-N7 63°; C8-C9-C10-C11 -177°; C9-C10-C11-F12 179°; C2 on C3 axial; C5 on C4 axial; F24 on C23 axial  0.00
2          C1-C2-C3-C4 -69°; C3-C4-C5-C6 -165°; C4-C5-C6-N7 62°; C8-C9-C10-C11 -77°; C9-C10-C11-F12 66°; C2 on C3 axial; C5 on C4 axial; F24 on C23 axial    0.12
3          C1-C2-C3-C4 -158°; C3-C4-C5-C6 -168°; C4-C5-C6-N7 59°; C8-C9-C10-C11 67°; C9-C10-C11-F12 63°                                                      3.83
4          C1-C2-C3-C4 -178°; C3-C4-C5-C6 -62°; C4-C5-C6-N7 -174°; C8-C9-C10-C11 174°; C9-C10-C11-F12 65°                                                    4.22
5          C1-C2-C3-C4 -166°; C3-C4-C5-C6 -87°; C4-C5-C6-N7 -71°; C8-C9-C10-C11 -54°; C9-C10-C11-F12 -57°; C2 on C3 axial; C5 on C4 axial; F24 on C23 axial  4.92

### CC[C@@H]1[C@@H](C[C@H]2NC[C@H](C[C@H](F)c3cnccn3)N2)CCC[C@@H]1F

conformer  shape                                                                                                                                                 ΔE (kcal/mol)
1          C1-C2-C3-C4 -74°; C3-C4-C5-C6 -161°; C4-C5-C6-N7 63°; C8-C9-C10-C11 179°; C9-C10-C11-F12 -62°; C2 on C3 axial; C5 on C4 axial; F24 on C23 equatorial  0.00
2          C1-C2-C3-C4 51°; C3-C4-C5-C6 -180°; C4-C5-C6-N7 57°; C8-C9-C10-C11 179°; C9-C10-C11-F12 -62°                                                          4.97
3          C1-C2-C3-C4 -166°; C3-C4-C5-C6 46°; C4-C5-C6-N7 60°; C8-C9-C10-C11 76°; C9-C10-C11-F12 59°                                                            6.07
4          C1-C2-C3-C4 -180°; C3-C4-C5-C6 57°; C4-C5-C6-N7 79°; C8-C9-C10-C11 175°; C9-C10-C11-F12 -67°                                                          7.43
5          C1-C2-C3-C4 56°; C3-C4-C5-C6 73°; C4-C5-C6-N7 171°; C8-C9-C10-C11 -60°; C9-C10-C11-F12 -81°                                                           8.27

### O=C(Br)CCC(=O)c1ccc(F)cc1

conformer  shape                                                                 ΔE (kcal/mol)
1          O1-C2-C4-C5 12°; C2-C4-C5-C6 70°; C4-C5-C6-O7 3°; C5-C6-C8-C9 179°    0.00
2          O1-C2-C4-C5 0°; C2-C4-C5-C6 180°; C4-C5-C6-O7 0°; C5-C6-C8-C9 0°      0.42
3          O1-C2-C4-C5 -143°; C2-C4-C5-C6 56°; C4-C5-C6-O7 0°; C5-C6-C8-C9 180°  0.82

### N#CCOC(=O)/C=C/Br

conformer  shape                                                ΔE (kcal/mol)
1          C2-C3-O4-C5 -79°; C3-O4-C5-O6 -1°; O4-C5-C7-C8 179°  0.00
2          C2-C3-O4-C5 179°; C3-O4-C5-O6 0°; O4-C5-C7-C8 -180°  0.04
3          C2-C3-O4-C5 -180°; C3-O4-C5-O6 0°; O4-C5-C7-C8 0°    0.31
4          C2-C3-O4-C5 80°; C3-O4-C5-O6 2°; O4-C5-C7-C8 5°      0.48